Relaxed molecules, calculated positions (bohr). Atoms in the order of the SMILES, hydrogens last

22
C8H13N
N -5.354 -1.504 2.693
C -3.004 -0.467 1.659
C -1.105 -0.239 3.739
C 1.322 -0.956 3.642
C 2.657 -2.016 1.453
C 2.760 -1.024 -0.877
C 1.637 1.382 -1.697
C 2.842 2.768 -3.878
C 0.340 1.498 -4.241
H -5.059 -3.300 3.281
H -6.695 -1.584 1.333
H -2.208 -1.566 0.100
H -3.441 1.409 0.909
H -1.847 0.487 5.504
H 2.417 -0.819 5.369
H 3.730 -3.725 1.802
H 3.833 -2.035 -2.307
H 0.833 2.539 -0.220
H 2.887 4.803 -3.791
H 4.482 1.904 -4.734
H -1.322 2.671 -4.401
H 0.294 -0.223 -5.336

Bonds of each atom but hydrogen, with their lengths:
N1: C2 2.769, H10 1.913, H11 1.912
C2: N1 2.769, C3 2.826, H12 2.067, H13 2.067
C3: C2 2.826, C4 2.533, H14 2.048
C4: C3 2.533, C5 2.774, H15 2.049
C5: C4 2.774, C6 2.534, H16 2.048
C6: C5 2.534, C7 2.779, H17 2.054
C7: C6 2.779, C8 2.851, C9 2.858, H18 2.041
C8: C7 2.851, C9 2.829, H19 2.037, H20 2.042
C9: C7 2.858, C8 2.829, H21 2.041, H22 2.040

Double bonds: C3=C4, C5=C6

SMILES: NC/C=C\C=C/C1CC1


21
C8H10N2O
N -6.874 1.929 3.315
C -5.218 0.660 3.962
C -3.099 -0.954 4.700
C -1.647 -1.958 2.449
C -2.946 -2.647 0.045
C -1.248 -0.342 0.131
C 1.213 -0.438 -1.130
C 2.334 1.510 -2.272
C 4.848 1.165 -3.472
N 5.795 3.274 -4.601
O 5.988 -0.834 -3.466
H -3.849 -2.514 5.817
H -1.857 0.145 5.923
H -0.054 -3.122 2.986
H -4.951 -2.288 -0.100
H -2.268 -4.275 -0.978
H -2.211 1.463 0.112
H 2.216 -2.230 -1.137
H 1.441 3.352 -2.349
H 4.884 4.931 -4.548
H 7.512 3.174 -5.394

Bonds of each atom but hydrogen, with their lengths:
N1: C2 2.184
C2: N1 2.184, C3 2.764
C3: C2 2.764, C4 2.861, H12 2.060, H13 2.061
C4: C3 2.861, C5 2.818, C6 2.854, H14 2.045
C5: C4 2.818, C6 2.864, H15 2.042, H16 2.039
C6: C4 2.854, C5 2.864, C7 2.767, H17 2.046
C7: C6 2.767, C8 2.521, H18 2.054
C8: C7 2.521, C9 2.807, H19 2.048
C9: C8 2.807, N10 2.573, O11 2.301
N10: C9 2.573, H20 1.892, H21 1.894
O11: C9 2.301

Double bonds: C7=C8, C9=O11
Triple bond: N1#C2

SMILES: N#CC[C@H]1C[C@@H]1/C=C/C(N)=O


11
C3H2BrF3OS
F -1.376 0.734 4.527
C 0.414 1.618 3.028
F -0.181 3.934 2.319
F 2.555 1.692 4.301
O 0.847 0.059 0.999
C -0.977 -0.381 -0.777
S -3.858 0.596 -0.759
C 0.149 -2.005 -2.795
Br 2.511 -0.028 -4.796
H -1.305 -2.670 -4.066
H 1.227 -3.550 -1.984

Bonds of each atom but hydrogen, with their lengths:
F1: C2 2.497
C2: F1 2.497, F3 2.494, F4 2.492, O5 2.595
F3: C2 2.494
F4: C2 2.492
O5: C2 2.595, C6 2.584
C6: O5 2.584, S7 3.042, C8 2.824
S7: C6 3.042
C8: C6 2.824, Br9 3.673, H10 2.042, H11 2.051
Br9: C8 3.673

Double bond: C6=S7

SMILES: FC(F)(F)OC(=S)CBr


16
C4H7BrO3Si
O -0.249 2.203 -2.618
C -0.107 0.070 -1.877
C 2.075 -1.668 -2.175
Si 4.232 -1.725 0.676
O -2.050 -1.133 -0.625
C -4.074 0.201 0.342
O -6.110 -0.759 0.320
C -3.576 2.741 1.530
Br -0.815 2.576 3.927
H 3.174 -1.048 -3.799
H 1.401 -3.588 -2.483
H 5.143 0.848 1.218
H 6.381 -3.370 0.020
H 2.885 -2.763 2.877
H -3.047 4.120 0.116
H -5.256 3.293 2.556

Bonds of each atom but hydrogen, with their lengths:
O1: C2 2.263
C2: O1 2.263, C3 2.805, O5 2.606
C3: C2 2.805, Si4 3.575, H10 2.057, H11 2.058
Si4: C3 3.575, H12 2.783, H13 2.785, H14 2.781
O5: C2 2.606, C6 2.610
C6: O5 2.610, O7 2.251, C8 2.848
O7: C6 2.251
C8: C6 2.848, Br9 3.660, H15 2.045, H16 2.044
Br9: C8 3.660

Double bonds: O1=C2, C6=O7

SMILES: O=C(C[SiH3])OC(=O)CBr